Calculated bond lengths and angles of ClCCOCBr (isolated molecules, atoms numbered as in the SMILES, hydrogens last)

{"bond": "Cl1-C2", "length_angstrom": 1.781}
{"bond": "C2-C3", "length_angstrom": 1.503}
{"bond": "C3-O4", "length_angstrom": 1.417}
{"bond": "O4-C5", "length_angstrom": 1.365}
{"bond": "C5-Br6", "length_angstrom": 1.983}
{"bond": "C2-H7", "length_angstrom": 1.086}
{"bond": "C2-H8", "length_angstrom": 1.086}
{"bond": "C3-H9", "length_angstrom": 1.094}
{"bond": "C3-H10", "length_angstrom": 1.094}
{"bond": "C5-H11", "length_angstrom": 1.082}
{"bond": "C5-H12", "length_angstrom": 1.088}

{"angle": "Cl1-C2-C3", "value_degrees": 111.6}
{"angle": "C2-C3-O4", "value_degrees": 108.2}
{"angle": "C3-O4-C5", "value_degrees": 114.1}
{"angle": "O4-C5-Br6", "value_degrees": 112.9}